## Conformers of COC(=O)C1(CCc2ccccc2CCc2nncs2)CCC1 (calculated, isolated molecules, atoms numbered as in the SMILES, hydrogens last, ±0.4 kJ/mol)

conformer: shape | ΔE (kJ/mol)
1: C1-O2-C3-O4 -2°; O2-C3-C5-C6 158°; C3-C5-C6-C7 -66°; C5-C6-C7-C8 -174°; C6-C7-C8-C9 -90° | 0.00
2: C1-O2-C3-O4 1°; O2-C3-C5-C6 133°; C3-C5-C6-C7 -67°; C5-C6-C7-C8 175°; C6-C7-C8-C9 69° | 1.95
3: C1-O2-C3-O4 0°; O2-C3-C5-C6 50°; C3-C5-C6-C7 61°; C5-C6-C7-C8 178°; C6-C7-C8-C9 -70° | 3.11
4: C1-O2-C3-O4 1°; O2-C3-C5-C6 -162°; C3-C5-C6-C7 67°; C5-C6-C7-C8 179°; C6-C7-C8-C9 -71° | 3.94
5: C1-O2-C3-O4 1°; O2-C3-C5-C6 -61°; C3-C5-C6-C7 -59°; C5-C6-C7-C8 -80°; C6-C7-C8-C9 -65° | 8.49